Effects of one substituent (computed, gas phase, 298.15 K, ±2 kJ/mol)

Deprotonation enthalpy

{"substituent": "dimethylamino", "molecule": "CN(C)CNC(=O)C(N)O", "product": "CN(C)CNC(=O)C([NH-])O", "deprotonation_enthalpy_kj_per_mol": 1572.0}
{"substituent": "acetamido", "molecule": "CC(=O)NCNC(=O)C(N)O", "product": "CC(=O)NCNC(=O)C([NH-])O", "deprotonation_enthalpy_kj_per_mol": 1542.0}
{"substituent": "H", "molecule": "CNC(=O)C(N)O", "product": "CNC(=O)C([NH-])O", "deprotonation_enthalpy_kj_per_mol": 1565.1}
{"substituent": "hydroxy", "molecule": "NC(O)C(=O)NCO", "product": "[NH-]C(O)C(=O)NCO", "deprotonation_enthalpy_kj_per_mol": 1544.5}
{"substituent": "difluoromethyl", "molecule": "NC(O)C(=O)NCC(F)F", "product": "[NH-]C(O)C(=O)NCC(F)F", "deprotonation_enthalpy_kj_per_mol": 1549.3}
{"substituent": "formyl", "molecule": "NC(O)C(=O)NCC=O", "product": "[NH-]C(O)C(=O)NCC=O", "deprotonation_enthalpy_kj_per_mol": 1552.1}
{"substituent": "isopropyl", "molecule": "CC(C)CNC(=O)C(N)O", "product": "CC(C)CNC(=O)C([NH-])O", "deprotonation_enthalpy_kj_per_mol": 1559.1}
{"substituent": "methyl", "molecule": "CCNC(=O)C(N)O", "product": "CCNC(=O)C([NH-])O", "deprotonation_enthalpy_kj_per_mol": 1574.3}
{"substituent": "amino", "molecule": "NCNC(=O)C(N)O", "product": "[NH-]C(O)C(=O)NCN", "deprotonation_enthalpy_kj_per_mol": 1562.8}
{"substituent": "methylsulfonyl", "molecule": "CS(=O)(=O)CNC(=O)C(N)O", "product": "CS(=O)(=O)CNC(=O)C([NH-])O", "deprotonation_enthalpy_kj_per_mol": 1519.6}
{"substituent": "hydroxymethyl", "molecule": "NC(O)C(=O)NCCO", "product": "[NH-]C(O)C(=O)NCCO", "deprotonation_enthalpy_kj_per_mol": 1544.7}
{"substituent": "methoxy", "molecule": "COCNC(=O)C(N)O", "product": "COCNC(=O)C([NH-])O", "deprotonation_enthalpy_kj_per_mol": 1559.7}

Hydrogenation of the C=N bond with [H][H]

{"substituent": "isopropyl", "molecule": "CC(C)C1=NNCC1", "product": "CC(C)C1CCNN1", "reaction_enthalpy_kj_per_mol": -47.1}
{"substituent": "4-methylphenyl", "molecule": "Cc1ccc(C2=NNCC2)cc1", "product": "Cc1ccc(C2CCNN2)cc1", "reaction_enthalpy_kj_per_mol": -33.3}
{"substituent": "difluoromethyl", "molecule": "FC(F)C1=NNCC1", "product": "FC(F)C1CCNN1", "reaction_enthalpy_kj_per_mol": -55.3}
{"substituent": "2-thienyl", "molecule": "c1csc(C2=NNCC2)c1", "product": "c1csc(C2CCNN2)c1", "reaction_enthalpy_kj_per_mol": -32.9}
{"substituent": "H", "molecule": "C1=NNCC1", "product": "C1CNNC1", "reaction_enthalpy_kj_per_mol": -43.1}
{"substituent": "methoxy", "molecule": "COC1=NNCC1", "product": "COC1CCNN1", "reaction_enthalpy_kj_per_mol": -49.4}
{"substituent": "methyl", "molecule": "CC1=NNCC1", "product": "CC1CCNN1", "reaction_enthalpy_kj_per_mol": -34.7}
{"substituent": "dimethylphosphino", "molecule": "CP(C)C1=NNCC1", "product": "CP(C)C1CCNN1", "reaction_enthalpy_kj_per_mol": -47.2}
{"substituent": "methoxycarbonyl", "molecule": "COC(=O)C1=NNCC1", "product": "COC(=O)C1CCNN1", "reaction_enthalpy_kj_per_mol": -56.6}
{"substituent": "ethynyl", "molecule": "C#CC1=NNCC1", "product": "C#CC1CCNN1", "reaction_enthalpy_kj_per_mol": -44.2}
{"substituent": "bromo", "molecule": "BrC1=NNCC1", "product": "BrC1CCNN1", "reaction_enthalpy_kj_per_mol": -79.8}
{"substituent": "aminomethyl", "molecule": "NCC1=NNCC1", "product": "NCC1CCNN1", "reaction_enthalpy_kj_per_mol": -47.1}

Proton affinity

{"substituent": "bromo", "molecule": "CCc1nc(Br)cs1", "product": "CCc1[nH+]c(Br)cs1", "proton_affinity_kj_per_mol": 907.4}
{"substituent": "fluoro", "molecule": "CCc1nc(F)cs1", "product": "CCc1[nH+]c(F)cs1", "proton_affinity_kj_per_mol": 887.6}
{"substituent": "acetamido", "molecule": "CCc1nc(NC(C)=O)cs1", "product": "CCc1[nH+]c(NC(C)=O)cs1", "proton_affinity_kj_per_mol": 946.7}
{"substituent": "ethyl", "molecule": "CCc1csc(CC)n1", "product": "CCc1csc(CC)[nH+]1", "proton_affinity_kj_per_mol": 944.6}
{"substituent": "cyclopropyl", "molecule": "CCc1nc(C2CC2)cs1", "product": "CCc1[nH+]c(C2CC2)cs1", "proton_affinity_kj_per_mol": 942.6}
{"substituent": "phenyl", "molecule": "CCc1nc(-c2ccccc2)cs1", "product": "CCc1[nH+]c(-c2ccccc2)cs1", "proton_affinity_kj_per_mol": 944.5}
{"substituent": "H", "molecule": "CCc1nccs1", "product": "CCc1[nH+]ccs1", "proton_affinity_kj_per_mol": 927.7}
{"substituent": "carboxy", "molecule": "CCc1nc(C(=O)O)cs1", "product": "CCc1[nH+]c(C(=O)O)cs1", "proton_affinity_kj_per_mol": 915.8}
{"substituent": "methyl", "molecule": "CCc1nc(C)cs1", "product": "CCc1[nH+]c(C)cs1", "proton_affinity_kj_per_mol": 941.4}
{"substituent": "dimethylamino", "molecule": "CCc1nc(N(C)C)cs1", "product": "CCc1[nH+]c(N(C)C)cs1", "proton_affinity_kj_per_mol": 947.3}
{"substituent": "acetoxy", "molecule": "CCc1nc(OC(C)=O)cs1", "product": "CCc1[nH+]c(OC(C)=O)cs1", "proton_affinity_kj_per_mol": 932.4}
{"substituent": "nitro", "molecule": "CCc1nc([N+](=O)[O-])cs1", "product": "CCc1[nH+]c([N+](=O)[O-])cs1", "proton_affinity_kj_per_mol": 874.5}